# Bond dissociation enthalpies of O=C(COS(=O)(=O)O)OCCc1ccccc1, computed (gas phase, 298.15 K, ±0.03 eV)

{"bond": "O-H", "radicals_formed": "[O]S(=O)(=O)OCC(=O)OCCc1ccccc1 + [H]", "bond_dissociation_enthalpy_ev": 4.957}
{"bond": "C-H", "radicals_formed": "O=C(COS(=O)(=O)O)OCCc1c[c]ccc1 + [H]", "bond_dissociation_enthalpy_ev": 4.892}
{"bond": "C-H", "radicals_formed": "O=C(COS(=O)(=O)O)OCCc1[c]cccc1 + [H]", "bond_dissociation_enthalpy_ev": 4.868}
{"bond": "C-H", "radicals_formed": "O=C(COS(=O)(=O)O)OCCc1cc[c]cc1 + [H]", "bond_dissociation_enthalpy_ev": 4.846}
{"bond": "C-O", "radicals_formed": "O=[C]COS(=O)(=O)O + [O]CCc1ccccc1", "bond_dissociation_enthalpy_ev": 4.531}
{"bond": "C-C", "radicals_formed": "[CH2]COC(=O)COS(=O)(=O)O + [c]1ccccc1", "bond_dissociation_enthalpy_ev": 4.508}
{"bond": "C-H", "radicals_formed": "O=C(COS(=O)(=O)O)O[CH]Cc1ccccc1 + [H]", "bond_dissociation_enthalpy_ev": 4.299}
{"bond": "C-O", "radicals_formed": "[O]C(=O)COS(=O)(=O)O + [CH2]Cc1ccccc1", "bond_dissociation_enthalpy_ev": 4.230}
{"bond": "C-C", "radicals_formed": "O=[C]OCCc1ccccc1 + [CH2]OS(=O)(=O)O", "bond_dissociation_enthalpy_ev": 4.189}
{"bond": "O-S", "radicals_formed": "O=C(CO[S](=O)=O)OCCc1ccccc1 + [OH]", "bond_dissociation_enthalpy_ev": 4.168}
{"bond": "C-H", "radicals_formed": "O=C([CH]OS(=O)(=O)O)OCCc1ccccc1 + [H]", "bond_dissociation_enthalpy_ev": 4.080}
{"bond": "O-S", "radicals_formed": "[O]CC(=O)OCCc1ccccc1 + O=[S](=O)O", "bond_dissociation_enthalpy_ev": 3.888}
{"bond": "C-H", "radicals_formed": "O=C(COS(=O)(=O)O)OC[CH]c1ccccc1 + [H]", "bond_dissociation_enthalpy_ev": 3.859}
{"bond": "C-O", "radicals_formed": "[CH2]C(=O)OCCc1ccccc1 + [O]S(=O)(=O)O", "bond_dissociation_enthalpy_ev": 3.802}
{"bond": "C-C", "radicals_formed": "[CH2]OC(=O)COS(=O)(=O)O + [CH2]c1ccccc1", "bond_dissociation_enthalpy_ev": 3.451}